Computed enthalpies of isomers of C9H13F (gas phase, 298.15 K, from a machine-learned potential, ±0.8 kJ/mol)

isomer: ΔH relative to the lowest isomer listed (kJ/mol)
- CC(C)[C@@H]1C=C[C@H](F)C=C1: 1
- CC(C)[C@@H]1C=C[C@@H](F)C=C1: 0